Bond dissociation enthalpies, calculated (gas phase, 298.15 K, ±0.6 kcal/mol):

C=CC(F)SC=CCOC:

{"bond": "C-H", "radicals_formed": "[CH]=CC(F)SC=CCOC + [H]", "bond_dissociation_enthalpy_kcal_per_mol": 112.7}
{"bond": "C-H", "radicals_formed": "C=[C]C(F)SC=CCOC + [H]", "bond_dissociation_enthalpy_kcal_per_mol": 110.7}
{"bond": "C-H", "radicals_formed": "C=CC(F)SC=[C]COC + [H]", "bond_dissociation_enthalpy_kcal_per_mol": 109.5}
{"bond": "C-H", "radicals_formed": "C=CC(F)S[C]=CCOC + [H]", "bond_dissociation_enthalpy_kcal_per_mol": 104.4}
{"bond": "C-C", "radicals_formed": "[CH]=C + COCC=CS[CH]F", "bond_dissociation_enthalpy_kcal_per_mol": 98.2}
{"bond": "C-C", "radicals_formed": "[CH]=CSC(F)C=C + [CH2]OC", "bond_dissociation_enthalpy_kcal_per_mol": 97.7}
{"bond": "C-H", "radicals_formed": "[CH2]OCC=CSC(F)C=C + [H]", "bond_dissociation_enthalpy_kcal_per_mol": 96.7}
{"bond": "C-F", "radicals_formed": "C=C[CH]SC=CCOC + [F]", "bond_dissociation_enthalpy_kcal_per_mol": 94.9}
{"bond": "C-S", "radicals_formed": "C=CC(F)[S] + [CH]=CCOC", "bond_dissociation_enthalpy_kcal_per_mol": 86.6}
{"bond": "C-O", "radicals_formed": "C=CC(F)SC=CC[O] + [CH3]", "bond_dissociation_enthalpy_kcal_per_mol": 84.3}
{"bond": "C-H", "radicals_formed": "C=C[C](F)SC=CCOC + [H]", "bond_dissociation_enthalpy_kcal_per_mol": 83.4}
{"bond": "C-H", "radicals_formed": "C=CC(F)SC=C[CH]OC + [H]", "bond_dissociation_enthalpy_kcal_per_mol": 79.0}
{"bond": "C-O", "radicals_formed": "[CH2]C=CSC(F)C=C + C[O]", "bond_dissociation_enthalpy_kcal_per_mol": 68.2}
{"bond": "C-S", "radicals_formed": "C=C[CH]F + COCC=C[S]", "bond_dissociation_enthalpy_kcal_per_mol": 52.2}

Cc1ccc(C2NC(=O)C2C(C)(C)C)cc1:

{"bond": "C-H", "radicals_formed": "Cc1c[c]c(C2NC(=O)C2C(C)(C)C)cc1 + [H]", "bond_dissociation_enthalpy_kcal_per_mol": 112.6}
{"bond": "C-H", "radicals_formed": "Cc1[c]cc(C2NC(=O)C2C(C)(C)C)cc1 + [H]", "bond_dissociation_enthalpy_kcal_per_mol": 112.4}
{"bond": "N-H", "radicals_formed": "Cc1ccc(C2[N]C(=O)C2C(C)(C)C)cc1 + [H]", "bond_dissociation_enthalpy_kcal_per_mol": 108.9}
{"bond": "C-C", "radicals_formed": "[CH3] + CC(C)(C)C1C(=O)NC1c1cc[c]cc1", "bond_dissociation_enthalpy_kcal_per_mol": 103.6}
{"bond": "C-C", "radicals_formed": "Cc1cc[c]cc1 + CC(C)(C)C1[CH]NC1=O", "bond_dissociation_enthalpy_kcal_per_mol": 103.2}
{"bond": "C-H", "radicals_formed": "[CH2]C(C)(C)C1C(=O)NC1c1ccc(C)cc1 + [H]", "bond_dissociation_enthalpy_kcal_per_mol": 102.2}
{"bond": "C-H", "radicals_formed": "Cc1ccc(C2NC(=O)[C]2C(C)(C)C)cc1 + [H]", "bond_dissociation_enthalpy_kcal_per_mol": 97.4}
{"bond": "C-C", "radicals_formed": "Cc1ccc(C2[CH]C(=O)N2)cc1 + C[C](C)C", "bond_dissociation_enthalpy_kcal_per_mol": 89.6}
{"bond": "C-H", "radicals_formed": "[CH2]c1ccc(C2NC(=O)C2C(C)(C)C)cc1 + [H]", "bond_dissociation_enthalpy_kcal_per_mol": 89.3}
{"bond": "C-C", "radicals_formed": "C[C](C)C1C(=O)NC1c1ccc(C)cc1 + [CH3]", "bond_dissociation_enthalpy_kcal_per_mol": 87.2}
{"bond": "C-H", "radicals_formed": "Cc1ccc([C]2NC(=O)C2C(C)(C)C)cc1 + [H]", "bond_dissociation_enthalpy_kcal_per_mol": 87.0}